**Proton affinity by substituent, computed (isolated molecules, 298.15 K, ±0.03 eV)**

substituent: molecule, product, proton affinity (eV)
methylsulfonyl: CC(=O)Nc1cc(S(C)(=O)=O)ccn1, CC(=O)Nc1cc(S(C)(=O)=O)cc[nH+]1, 9.649
bromo: CC(=O)Nc1cc(Br)ccn1, CC(=O)Nc1cc(Br)cc[nH+]1, 9.815
methoxycarbonyl: COC(=O)c1ccnc(NC(C)=O)c1, COC(=O)c1cc[nH+]c(NC(C)=O)c1, 9.906
phenyl: CC(=O)Nc1cc(-c2ccccc2)ccn1, CC(=O)Nc1cc(-c2ccccc2)cc[nH+]1, 10.130
methoxy: COc1ccnc(NC(C)=O)c1, COc1cc[nH+]c(NC(C)=O)c1, 10.136
tert-butyl: CC(=O)Nc1cc(C(C)(C)C)ccn1, CC(=O)Nc1cc(C(C)(C)C)cc[nH+]1, 10.163
benzyl: CC(=O)Nc1cc(Cc2ccccc2)ccn1, CC(=O)Nc1cc(Cc2ccccc2)cc[nH+]1, 10.193
aminomethyl: CC(=O)Nc1cc(CN)ccn1, CC(=O)Nc1cc(CN)cc[nH+]1, 10.194